Conformers of CCc1c(N)cc(CCO)c(NC(=O)Nc2cccnc2)c1Cl, calculated (gas phase, atoms numbered as in the SMILES, hydrogens last, ±0.4 kJ/mol)

| conformer | shape | relative energy (kJ/mol) |
| --- | --- | --- |
| 1 | C1-C2-C3-C4 88°; C3-C4-N5-H29 -162°; C6-C7-C8-C9 61°; C7-C8-C9-O10 48°; C8-C9-O10-H36 -78°; hydrogen bond N15-H···O10 2.04 Å | 0.0 |
| 2 | C1-C2-C3-C4 84°; C3-C4-N5-H29 27°; C6-C7-C8-C9 92°; C7-C8-C9-O10 65°; C8-C9-O10-H36 -177°; hydrogen bond N12-H···O10 2.09 Å | 1.0 |
| 3 | C1-C2-C3-C4 89°; C3-C4-N5-H29 -162°; C6-C7-C8-C9 96°; C7-C8-C9-O10 68°; C8-C9-O10-H36 -179°; hydrogen bond N12-H···O10 1.96 Å | 9.7 |
| 4 | C1-C2-C3-C4 88°; C3-C4-N5-H29 -163°; C6-C7-C8-C9 100°; C7-C8-C9-O10 -179°; C8-C9-O10-H36 -61° | 14.2 |
| 5 | C1-C2-C3-C4 82°; C3-C4-N5-H29 160°; C6-C7-C8-C9 70°; C7-C8-C9-O10 -72°; C8-C9-O10-H36 167° | 17.3 |